Computed conformers of C[C@@H](C(=O)O)[Si](C)(C)[C@H](C(=O)c1nc(NCCl)ns1)c1ncon1 (gas phase, atoms numbered as in the SMILES, hydrogens last, ±0.004 eV)

conformer: shape, energy above the lowest (eV)
1: C1-C2-C3-O4 97°; C2-C3-O5-H29 178°; C1-C2-Si6-C7 54°; C2-Si6-C9-C10 77°; Si6-C9-C10-O11 90°, 0.000
2: C1-C2-C3-O4 -166°; C2-C3-O5-H29 178°; C1-C2-Si6-C7 -61°; C2-Si6-C9-C10 -42°; Si6-C9-C10-O11 -31°, 0.042
3: C1-C2-C3-O4 -158°; C2-C3-O5-H29 178°; C1-C2-Si6-C7 -68°; C2-Si6-C9-C10 170°; Si6-C9-C10-O11 -93°, 0.061
4: C1-C2-C3-O4 96°; C2-C3-O5-H29 -180°; C1-C2-Si6-C7 -52°; C2-Si6-C9-C10 -49°; Si6-C9-C10-O11 84°, 0.072
5: C1-C2-C3-O4 32°; C2-C3-O5-H29 -174°; C1-C2-Si6-C7 44°; C2-Si6-C9-C10 -67°; Si6-C9-C10-O11 -31°, 0.080